# Bond strengths of C#Cc1coc(-c2ccccc2)n1, calculated (isolated molecules, 298.15 K, ±2 kJ/mol)

bond: radicals formed, bond dissociation enthalpy (kJ/mol)
C-C: [C]#C + [c]1coc(-c2ccccc2)n1, 606
C-H: [C]#Cc1coc(-c2ccccc2)n1 + [H], 544
C-C: C#Cc1co[c]n1 + [c]1ccccc1, 537
C-H: C#Cc1[c]oc(-c2ccccc2)n1 + [H], 511
C-H: C#Cc1coc(-c2[c]cccc2)n1 + [H], 476
C-H: C#Cc1coc(-c2c[c]ccc2)n1 + [H], 473
C-H: C#Cc1coc(-c2cc[c]cc2)n1 + [H], 473